Calculated dissociation curves (isolated molecules, molecules kept rigid in the shapes that they have in contact, zero with the same shapes far apart, machine-learned potential, ±0.1 kcal/mol):

FC(F)CCl and CO, Cl···C:

distance (Å): interaction energy (kcal/mol)
- 3.46: -2.3
- 3.66: -4.4
- 3.86: -4.9
- 4.06: -4.6
- 4.26: -4.1
- 4.56: -3.2
- 4.86: -2.4
- 5.36: -1.5
- 5.86: -1.0
- 6.86: -0.5
- 7.86: -0.3
- 9.86: -0.1

NC(N)=[NH2+] and CC#N, H···N:

- 1.69: -17.4
- 1.89: -20.9
- 2.09: -21.8
- 2.29: -21.2
- 2.49: -20.0
- 2.79: -17.7
- 3.09: -15.4
- 3.59: -12.0
- 4.09: -9.5
- 5.09: -6.4
- 6.09: -4.5
- 8.09: -2.7

O=C(O)CBS and CC#N, H···N:

- 1.55: -3.2
- 1.75: -7.8
- 1.95: -8.8
- 2.15: -8.3
- 2.35: -7.3
- 2.65: -5.6
- 2.95: -4.2
- 3.45: -2.7
- 3.95: -1.7
- 4.95: -0.8
- 5.95: -0.5
- 7.95: -0.2

COC/C=C/O and CN, H···N:

- 1.42: -4.0
- 1.62: -9.8
- 1.82: -11.0
- 2.02: -10.4
- 2.22: -9.0
- 2.52: -6.9
- 2.82: -5.1
- 3.32: -3.1
- 3.82: -2.0
- 4.82: -0.9
- 5.82: -0.4
- 7.82: -0.1

CC(=O)O and FC(F)F, O···C:

- 2.74: -1.6
- 2.94: -5.0
- 3.14: -5.7
- 3.34: -5.4
- 3.54: -4.6
- 3.84: -3.5
- 4.14: -2.5
- 4.64: -1.5
- 5.14: -0.9
- 6.14: -0.4
- 7.14: -0.2
- 9.14: -0.1

CBr and C1=CCC=C1, Br···C:

- 3.52: -1.5
- 3.72: -3.0
- 3.92: -3.4
- 4.12: -3.2
- 4.32: -2.8
- 4.62: -2.1
- 4.92: -1.6
- 5.42: -1.0
- 5.92: -0.6
- 6.92: -0.3
- 7.92: -0.1
- 9.92: 0.0